Heats of reaction, computed (isolated molecules, 298.15 K, from a machine-learned potential, ±4 kJ/mol)

reaction,type,heat of reaction (kJ/mol)
COC=CCc1ccc(OC)cc1 + O[N+](=O)[O-] (nitric acid) ⇌ COC=CCc1ccc(OC)c([N+](=O)[O-])c1 + O (water),nitration of the aromatic ring with nitric acid,-106
COC=CCc1ccc(OC)cc1 + ClCl (chlorine) ⇌ COC=CCc1ccc(OC)cc1Cl + Cl (hydrogen chloride),chlorination of the aromatic ring,-125